Calculated positions (Å), relaxed molecules. Atoms in no particular order

atom x y z
C1 2.102 1.583 -0.820
C2 -2.404 -3.064 0.283
C3 -1.593 -1.896 0.278
H4 -0.091 2.084 2.469
H5 -0.320 -2.549 -1.238
C6 -0.547 -1.742 -0.552
H7 -0.686 0.601 0.855
H8 1.565 -1.499 -2.122
C9 2.290 0.460 -1.602
H10 3.122 0.420 -2.290
H11 2.766 2.432 -0.875
H12 -3.723 -4.911 0.326
C13 -0.158 2.862 1.708
C14 -3.108 -4.045 0.310
C15 0.147 0.561 0.171
C16 1.022 1.632 0.070
O17 0.917 2.776 0.794
H18 -0.074 3.836 2.178
C19 0.341 -0.581 -0.622
C20 1.414 -0.621 -1.508
H21 -1.119 2.789 1.196
H22 -1.860 -1.124 0.989

Bonds of each atom but hydrogen, with their lengths:
C1: C9 1.381, H11 1.079, C16 1.400
C2: C3 1.422, C14 1.208
C3: C2 1.422, C6 1.344, H22 1.083
C6: C3 1.344, H5 1.083, C19 1.463
C9: C1 1.381, H10 1.080, C20 1.395
C13: H4 1.090, O17 1.414, H18 1.085, H21 1.091
C14: C2 1.208, H12 1.062
C15: H7 1.079, C16 1.387, C19 1.404
C16: C1 1.400, C15 1.387, O17 1.358
O17: C13 1.414, C16 1.358
C19: C6 1.463, C15 1.404, C20 1.392
C20: H8 1.082, C9 1.395, C19 1.392

Double bond: C3=C6
Triple bond: C2#C14
Aromatic bonds: C1:C9, C1:C16, C9:C20, C15:C16, C15:C19, C19:C20

SMILES: C#C/C=C/c1cccc(OC)c1

Atoms in the order of the SMILES: C14, C2, C3, C6, C19, C20, C9, C1, C16, O17, C13, C15


atom x y z
H1 -0.122 1.428 -1.469
C2 0.883 -1.973 1.461
C3 1.108 -1.419 0.057
C4 0.357 -0.033 3.207
C5 0.589 -0.927 2.435
H6 -3.785 1.467 -0.268
C7 0.617 0.692 -1.178
C8 1.977 0.959 -1.602
O9 2.033 -1.823 -0.611
C10 -3.354 0.504 -0.022
H11 -3.788 -0.283 -0.633
H12 1.783 -2.522 1.731
H13 -3.510 0.269 1.027
H14 0.045 -2.669 1.413
C15 2.264 2.048 -2.330
H16 0.152 0.744 3.900
O17 -1.747 -1.518 0.302
C18 -1.251 -0.489 -0.093
H19 1.490 2.743 -2.626
C20 0.186 -0.351 -0.437
H21 2.753 0.260 -1.328
O22 -1.954 0.633 -0.295
H23 3.274 2.261 -2.644

Bonds of each atom but hydrogen, with their lengths:
C2: C3 1.526, C5 1.459, H12 1.088, H14 1.090
C3: C2 1.526, O9 1.210, C20 1.495
C4: C5 1.204, H16 1.061
C5: C2 1.459, C4 1.204
C7: H1 1.083, C8 1.449, C20 1.350
C8: C7 1.449, C15 1.341, H21 1.080
O9: C3 1.210
C10: H6 1.083, H11 1.087, H13 1.086, O22 1.432
C15: C8 1.341, H19 1.082, H23 1.079
O17: C18 1.209
C18: O17 1.209, C20 1.484, O22 1.339
C20: C3 1.495, C7 1.350, C18 1.484
O22: C10 1.432, C18 1.339

Double bonds: C3=O9, C7=C20, C8=C15, O17=C18
Triple bond: C4#C5

SMILES: C#CCC(=O)/C(=C\C=C)C(=O)OC

Atoms in the order of the SMILES: C4, C5, C2, C3, O9, C20, C7, C8, C15, C18, O17, O22, C10


atom x y z
C1 -1.427 1.166 -1.214
Si2 0.558 0.447 0.686
H3 -0.286 -0.895 3.227
H4 -3.554 1.057 -2.013
H5 -1.775 1.834 -4.231
H6 3.185 -0.109 1.977
C7 2.370 -0.540 2.561
C8 -2.510 0.920 -2.291
C9 0.122 -1.627 2.528
H10 -1.679 -0.441 0.199
C11 1.761 -2.089 0.700
H12 -1.765 1.957 -0.540
C13 -0.886 -0.010 -0.420
H14 1.655 1.012 -0.139
H15 -2.385 -0.071 -2.731
H16 0.063 2.655 -2.079
H17 0.089 1.022 -2.773
C18 -0.547 1.788 -2.325
H19 2.170 -2.931 1.266
C20 -1.829 2.000 -3.158
H21 0.118 1.496 1.640
H22 0.519 -2.461 3.113
H23 2.027 0.215 3.271
H24 -0.570 -0.797 -1.113
C25 1.229 -1.022 1.660
H26 -0.700 -2.011 1.922
H27 2.559 -1.697 0.067
H28 -2.260 2.983 -2.973
H29 0.975 -2.477 0.051
H30 2.776 -1.378 3.133

Bonds of each atom but hydrogen, with their lengths:
C1: C8 1.547, H12 1.093, C13 1.519, C18 1.548
Si2: C13 1.875, H14 1.484, H21 1.485, C25 1.886
C7: H6 1.091, H23 1.092, C25 1.532, H30 1.093
C8: C1 1.547, H4 1.089, H15 1.091, C20 1.543
C9: H3 1.091, H22 1.093, C25 1.531, H26 1.091
C11: H19 1.094, C25 1.531, H27 1.091, H29 1.091
C13: C1 1.519, Si2 1.875, H10 1.094, H24 1.095
C18: C1 1.548, H16 1.088, H17 1.092, C20 1.543
C20: H5 1.087, C8 1.543, C18 1.543, H28 1.089
C25: Si2 1.886, C7 1.532, C9 1.531, C11 1.531

SMILES: CC(C)(C)[SiH2]CC1CCC1

Atoms in the order of the SMILES: C11, C25, C9, C7, Si2, C13, C1, C18, C20, C8


atom x y z
H1 0.252 0.093 -1.702
H2 0.595 1.306 1.781
H3 3.584 -3.719 0.912
C4 -2.155 2.209 -0.611
N5 -1.869 4.117 -5.036
C6 0.521 -0.866 2.115
C7 0.388 0.389 1.231
H8 -2.355 -1.383 0.388
H9 -0.044 1.442 -3.748
C10 -0.632 1.652 -2.866
C11 -1.731 3.478 -4.078
C12 -1.293 -1.155 0.485
H13 4.218 -2.386 1.892
H14 -1.731 0.720 1.440
C15 -0.470 0.899 -1.715
H16 2.408 -1.525 2.843
C17 -2.328 2.972 -1.759
H18 -3.046 3.778 -1.782
H19 -2.747 2.428 0.268
C20 -1.563 2.694 -2.890
C21 -1.042 0.347 0.675
H22 -0.783 -1.496 -0.414
C23 3.697 -2.638 0.971
H24 4.287 -2.317 0.117
C25 2.329 -2.009 0.873
C26 -1.229 1.168 -0.570
N27 1.836 -1.485 2.021
C28 -0.650 -1.798 1.711
H29 -0.298 -2.807 1.514
O30 1.699 -1.994 -0.175
H31 1.096 0.318 0.408
H32 0.415 -0.590 3.164
H33 -1.365 -1.847 2.533

Bonds of each atom but hydrogen, with their lengths:
C4: C17 1.389, H19 1.082, C26 1.394
N5: C11 1.160
C6: C7 1.541, N27 1.456, C28 1.550, H32 1.090
C7: H2 1.089, C6 1.541, C21 1.535, H31 1.088
C10: H9 1.081, C15 1.385, C20 1.398
C11: N5 1.160, C20 1.433
C12: H8 1.091, C21 1.535, H22 1.088, C28 1.526
C15: H1 1.082, C10 1.385, C26 1.400
C17: C4 1.389, H18 1.080, C20 1.393
C20: C10 1.398, C11 1.433, C17 1.393
C21: C7 1.535, C12 1.535, H14 1.095, C26 1.503
C23: H3 1.088, H13 1.088, H24 1.086, C25 1.509
C25: C23 1.509, N27 1.355, O30 1.223
C26: C4 1.394, C15 1.400, C21 1.503
N27: C6 1.456, H16 1.002, C25 1.355
C28: C6 1.550, C12 1.526, H29 1.087, H33 1.091
O30: C25 1.223

Double bond: C25=O30
Triple bond: N5#C11
Aromatic bonds: C4:C17, C4:C26, C10:C15, C10:C20, C15:C26, C17:C20

SMILES: CC(=O)N[C@@H]1CC[C@H](c2ccc(C#N)cc2)C1

Atoms in the order of the SMILES: C23, C25, O30, N27, C6, C28, C12, C21, C26, C4, C17, C20, C11, N5, C10, C15, C7


atom x y z
H1 -0.060 2.244 4.013
N2 0.643 0.634 -0.490
C3 0.819 -0.362 -1.534
H4 1.287 1.633 4.999
H5 -0.355 -2.897 -2.233
C6 1.022 0.301 0.671
H7 1.472 -0.651 0.949
C8 1.262 0.879 3.018
H9 1.312 -1.271 -1.170
H10 1.569 2.866 3.753
H11 -3.698 -0.473 -3.570
N12 0.874 1.180 1.730
C13 -0.499 -0.753 -2.130
H14 0.446 2.066 1.522
C15 -2.741 -0.761 -3.168
H16 1.456 0.076 -2.305
H17 -2.750 -2.912 -3.339
C18 -0.937 -2.011 -2.433
C19 -2.228 -2.018 -3.033
C20 0.996 1.977 4.013
O21 1.776 -0.180 3.306
S22 -1.667 0.431 -2.566

Bonds of each atom but hydrogen, with their lengths:
N2: C3 1.454, C6 1.266
C3: N2 1.454, H9 1.096, C13 1.498, H16 1.092
C6: N2 1.266, H7 1.089, N12 1.384
C8: N12 1.378, C20 1.505, O21 1.212
N12: C6 1.384, C8 1.378, H14 1.006
C13: C3 1.498, C18 1.366, S22 1.719
C15: H11 1.077, C19 1.364, S22 1.714
C18: H5 1.079, C13 1.366, C19 1.424
C19: C15 1.364, H17 1.080, C18 1.424
C20: H1 1.089, H4 1.084, C8 1.505, H10 1.089
O21: C8 1.212
S22: C13 1.719, C15 1.714

Double bonds: N2=C6, C8=O21
Aromatic bonds: C13:C18, C13:S22, C15:C19, C15:S22, C18:C19

SMILES: CC(=O)N/C=N/Cc1cccs1

Atoms in the order of the SMILES: C20, C8, O21, N12, C6, N2, C3, C13, C18, C19, C15, S22


atom x y z
C1 0.772 1.030 -0.328
H2 0.798 -2.006 2.265
H3 -0.752 -1.389 2.954
H4 2.327 -1.032 -0.517
H5 0.741 1.859 0.380
C6 -0.154 -1.529 2.062
C7 -0.654 2.288 -1.908
H8 -0.829 4.251 -3.028
C9 0.903 -0.254 0.425
C10 -0.513 1.036 -1.171
O11 -1.023 -3.632 1.697
C12 -0.740 3.334 -2.500
H13 -0.497 0.198 -1.867
O14 -1.379 -2.150 0.147
H15 1.641 1.162 -0.968
N16 1.691 -1.224 0.248
H17 -1.374 0.889 -0.520
O18 -0.039 -0.312 1.420
N19 -0.920 -2.520 1.209

Bonds of each atom but hydrogen, with their lengths:
C1: H5 1.091, C9 1.494, C10 1.537, H15 1.087
C6: H2 1.084, H3 1.083, O18 1.381, N19 1.515
C7: C10 1.460, C12 1.205
C9: C1 1.494, N16 1.262, O18 1.371
C10: C1 1.537, C7 1.460, H13 1.089, H17 1.089
O11: N19 1.219
C12: C7 1.205, H8 1.062
O14: N19 1.215
N16: H4 1.013, C9 1.262
O18: C6 1.381, C9 1.371
N19: C6 1.515, O11 1.219, O14 1.215

Double bonds: C9=N16, O11=N19
Triple bond: C7#C12

SMILES: C#CCCC(=N)OC[N+](=O)[O-]

Atoms in the order of the SMILES: C12, C7, C10, C1, C9, N16, O18, C6, N19, O11, O14


atom x y z
C1 -0.619 -2.275 -3.253
N2 0.001 -0.828 1.369
H3 -0.245 2.407 0.547
H4 -0.075 -1.697 0.856
C5 -0.214 0.302 0.495
H6 -0.600 1.036 3.247
H7 1.799 0.949 2.280
H8 0.656 1.112 -1.282
O9 -1.561 0.397 0.025
C10 0.023 1.617 1.252
H11 -1.723 -0.366 -0.538
H12 1.566 2.700 2.289
H13 -0.835 2.735 2.882
H14 2.149 1.905 0.836
H15 -1.936 1.539 2.194
C16 -0.522 -1.000 -2.630
H17 -1.094 -0.133 -2.928
C18 -0.900 1.732 2.463
H19 -0.708 -0.841 2.089
C20 0.233 -3.189 -2.703
H21 0.375 -4.219 -2.981
C22 0.400 -0.961 -1.616
C23 1.473 1.800 1.683
H24 1.756 0.092 -0.353
C25 0.734 0.185 -0.714
H26 -1.283 -2.500 -4.073
S27 1.154 -2.500 -1.435

Bonds of each atom but hydrogen, with their lengths:
C1: C16 1.422, C20 1.365, H26 1.079
N2: H4 1.012, C5 1.445, H19 1.011
C5: N2 1.445, O9 1.430, C10 1.536, C25 1.541
O9: C5 1.430, H11 0.962
C10: H3 1.092, C5 1.536, C18 1.527, C23 1.524
C16: C1 1.422, H17 1.081, C22 1.371
C18: H6 1.090, C10 1.527, H13 1.089, H15 1.088
C20: C1 1.365, H21 1.076, S27 1.712
C22: C16 1.371, C25 1.496, S27 1.723
C23: H7 1.089, C10 1.524, H12 1.089, H14 1.089
C25: C5 1.541, H8 1.090, C22 1.496, H24 1.088
S27: C20 1.712, C22 1.723

Aromatic bonds: C1:C16, C1:C20, C16:C22, C20:S27, C22:S27

SMILES: CC(C)[C@@](N)(O)Cc1cccs1

Atoms in the order of the SMILES: C18, C10, C23, C5, N2, O9, C25, C22, C16, C1, C20, S27


atom x y z
H1 -0.700 1.138 -1.684
H2 -1.482 -1.750 -1.393
H3 -1.475 2.759 -0.060
N4 -0.611 2.882 2.514
H5 1.448 0.563 -0.534
C6 -0.676 0.826 -0.638
C7 -0.682 2.068 0.238
N8 -1.036 2.532 4.820
H9 2.064 -2.848 -1.754
O10 -1.347 0.718 2.127
H11 0.252 2.626 0.160
C12 1.957 -1.999 -1.079
H13 -0.415 -3.104 -1.746
H14 -0.595 -2.533 -0.086
H15 0.635 -0.907 -2.356
H16 1.995 -2.379 -0.056
H17 -1.586 0.259 -0.448
C18 0.550 -0.048 -0.400
H19 2.813 -1.340 -1.223
C20 -0.924 1.758 1.689
N21 -0.851 2.654 3.719
H22 0.554 -0.394 0.638
C23 -0.533 -2.214 -1.128
C24 0.644 -1.265 -1.320

Bonds of each atom but hydrogen, with their lengths:
N4: C20 1.429, N21 1.250
C6: H1 1.092, C7 1.520, H17 1.089, C18 1.524
C7: H3 1.093, C6 1.520, H11 1.091, C20 1.503
N8: N21 1.123
O10: C20 1.205
C12: H9 1.090, H16 1.092, H19 1.090, C24 1.523
C18: H5 1.094, C6 1.524, H22 1.094, C24 1.529
C20: N4 1.429, C7 1.503, O10 1.205
N21: N4 1.250, N8 1.123
C23: H2 1.089, H13 1.090, H14 1.091, C24 1.524
C24: C12 1.523, H15 1.096, C18 1.529, C23 1.524

Double bonds: N4=N21, N8=N21, O10=C20

SMILES: CC(C)CCCC(=O)N=[N+]=[N-]

Atoms in the order of the SMILES: C23, C24, C12, C18, C6, C7, C20, O10, N4, N21, N8